Bond strengths, calculated (gas phase, 298.15 K, machine-learned potential, ±2 kJ/mol):

O=C1NC(=O)C(C(F)F)N1:

bond: radicals formed | bond dissociation enthalpy (kJ/mol)
C-C: O=C1[CH]NC(=O)N1 + F[CH]F | 327.6
C-F: O=C1NC(=O)C([CH]F)N1 + [F] | 503.9
N-H: O=C1[N]C(=O)C(C(F)F)N1 + [H] | 504.8
C-H: O=C1N[C](C(F)F)C(=O)N1 + [H] | 359.2
C-H: O=C1NC(=O)C([C](F)F)N1 + [H] | 434.6
N-H: O=C1[N]C(C(F)F)C(=O)N1 + [H] | 461.0

O=C1NC(=O)C(C2CC2)N1:

C-C: O=C1[CH]NC(=O)N1 + [CH]1CC1 | 356.3
N-H: O=C1[N]C(=O)C(C2CC2)N1 + [H] | 500.4
C-H: O=C1N[C](C2CC2)C(=O)N1 + [H] | 338.3
C-H: O=C1NC(=O)C([C]2CC2)N1 + [H] | 445.6
C-H: O=C1NC(=O)C(C2[CH]C2)N1 + [H] | 454.4
N-H: O=C1[N]C(C2CC2)C(=O)N1 + [H] | 449.2

O=C1NC(=O)C(C2CCC2)N1:

C-C: O=C1[CH]NC(=O)N1 + [CH]1CCC1 | 326.0
N-H: O=C1[N]C(=O)C(C2CCC2)N1 + [H] | 500.8
C-H: O=C1N[C](C2CCC2)C(=O)N1 + [H] | 344.9
C-H: O=C1NC(=O)C([C]2CCC2)N1 + [H] | 413.5
C-H: O=C1NC(=O)C(C2[CH]CC2)N1 + [H] | 417.5
C-H: O=C1NC(=O)C(C2C[CH]C2)N1 + [H] | 419.4
N-H: O=C1[N]C(C2CCC2)C(=O)N1 + [H] | 448.5

O=C1NC(=O)C(CCl)N1:

C-C: O=C1[CH]NC(=O)N1 + [CH2]Cl | 310.3
C-Cl: [CH2]C1NC(=O)NC1=O + [Cl] | 354.9
N-H: O=C1[N]C(=O)C(CCl)N1 + [H] | 503.4
C-H: O=C1N[C](CCl)C(=O)N1 + [H] | 350.7
C-H: O=C1NC(=O)C([CH]Cl)N1 + [H] | 413.5
N-H: O=C1[N]C(CCl)C(=O)N1 + [H] | 454.1

O=C1NC(=O)C(CF)N1:

C-C: O=C1[CH]NC(=O)N1 + [CH2]F | 322.4
C-F: [CH2]C1NC(=O)NC1=O + [F] | 470.9
N-H: O=C1[N]C(=O)C(CF)N1 + [H] | 503.5
C-H: O=C1N[C](CF)C(=O)N1 + [H] | 353.7
C-H: O=C1NC(=O)C([CH]F)N1 + [H] | 423.3
N-H: O=C1[N]C(CF)C(=O)N1 + [H] | 452.9

O=C1NC(=O)C(Cc2ccccc2)N1:

C-C: O=C1[CH]NC(=O)N1 + [CH2]c1ccccc1 | 273.3
C-C: [CH2]C1NC(=O)NC1=O + [c]1ccccc1 | 439.4
N-H: O=C1[N]C(=O)C(Cc2ccccc2)N1 + [H] | 501.1
C-H: O=C1N[C](Cc2ccccc2)C(=O)N1 + [H] | 348.1
C-H: O=C1NC(=O)C([CH]c2ccccc2)N1 + [H] | 378.7
C-H: O=C1NC(=O)C(Cc2[c]cccc2)N1 + [H] | 469.3
C-H: O=C1NC(=O)C(Cc2c[c]ccc2)N1 + [H] | 471.9
C-H: O=C1NC(=O)C(Cc2cc[c]cc2)N1 + [H] | 473.3
N-H: O=C1[N]C(Cc2ccccc2)C(=O)N1 + [H] | 445.9

O=C1NC(=O)C(Cl)N1:

C-Cl: O=C1[CH]NC(=O)N1 + [Cl] | 279.4
N-H: O=C1[N]C(=O)C(Cl)N1 + [H] | 503.3
C-H: O=C1N[C](Cl)C(=O)N1 + [H] | 359.6
N-H: O=C1[N]C(Cl)C(=O)N1 + [H] | 465.9

O=C1NC(=O)C(F)N1:

C-F: O=C1[CH]NC(=O)N1 + [F] | 407.9
N-H: O=C1[N]C(=O)C(F)N1 + [H] | 503.2
C-H: O=C1N[C](F)C(=O)N1 + [H] | 384.8
N-H: O=C1[N]C(F)C(=O)N1 + [H] | 468.5